Calculated forces (±0.9 kJ/mol/Å), one bond to hydrogen stretched or pressed. Atoms in the order of the SMILES, hydrogens last

molecule                    bond    relaxed length (Å)  length (Å)  force on H, away from its neighbour (kJ/mol/Å)  energy above the relaxed shape (kJ/mol)
CCCC(=O)O/N=C\c1ccc(OC)cc1  C1–H18  1.090               1.198       -251.6                                          15.1